## Geometry (calculated, isolated molecules, Å, at the energy minimum)

41
C13H17F2N5O3S
O 0.410 2.458 -1.009
H -0.289 -2.843 -1.665
N -3.650 -4.275 -0.767
H 0.280 3.653 1.092
N -1.762 -4.657 -1.791
C -1.925 0.457 2.567
C 1.089 1.371 -0.416
N -3.783 -5.519 -1.258
F 2.232 3.774 0.781
H 2.515 0.617 2.328
H -2.393 -6.625 -2.375
N -0.759 -2.130 -1.128
H 2.887 -0.607 0.276
C 2.554 1.197 -0.852
C 1.231 1.651 1.123
H 5.059 1.782 0.588
O 0.284 0.993 1.919
C -0.152 -0.952 -0.876
H -1.367 1.525 0.781
H -4.383 -3.830 -0.240
N 2.531 1.135 1.463
H -0.202 1.472 -2.729
C 3.144 0.456 0.338
H -1.590 0.365 3.598
C -2.021 -2.423 -0.685
H 2.667 0.644 -1.780
H 1.302 2.416 -2.885
C -2.452 -3.777 -1.088
C -1.068 1.453 1.829
H -2.963 0.789 2.565
H 3.011 2.182 -0.942
C 0.315 2.382 -2.420
C -2.621 -5.706 -1.866
H -0.257 3.249 -2.734
S 4.951 0.457 0.420
H -1.877 -0.515 2.082
H -1.152 2.441 2.287
O -2.730 -1.684 -0.039
F 1.359 3.357 2.738
C 1.196 3.165 1.407
C 0.380 0.103 -0.637

Structure: CCO[C@@]1(C(F)F)N[C@H](S)C[C@]1(C#CNC(=O)c1ncn[nH]1)OC

43
C12H24N4O2S
C 1.445 0.558 -1.018
H 4.107 2.564 2.093
H -0.677 -1.574 -2.495
H 0.973 -1.589 0.932
N 1.173 3.835 -0.837
O 1.869 2.074 0.833
C -1.333 -0.877 -0.588
C 3.401 1.929 2.625
H -2.138 -4.145 0.311
H -3.269 -3.425 -1.562
H -1.237 1.660 0.510
H 0.909 4.634 -1.381
C -0.862 -0.393 0.794
H -1.958 -0.076 -0.998
H -0.170 1.340 1.856
H 2.272 1.088 -1.500
H 3.192 0.492 1.040
C -2.226 -2.115 -0.413
N -3.766 -1.646 -2.227
H -4.245 -1.148 -1.480
O -0.632 2.676 -1.551
H 2.770 2.558 3.249
H 0.481 -1.887 -1.233
C 0.054 -1.399 1.485
H -0.674 -3.617 -0.510
C -0.219 -1.138 -1.608
C -1.464 -3.299 0.169
H -3.279 -0.955 -2.782
S -0.795 -2.964 1.813
H 0.332 -1.035 2.475
C 0.832 1.561 -0.010
C 0.371 2.755 -0.858
H 1.938 3.868 -0.189
H 1.883 -0.276 -0.469
N -2.796 -2.541 -1.689
H -0.031 0.738 -2.396
H 1.846 0.511 2.185
H -1.764 -0.367 1.416
C 2.559 1.142 1.649
H 3.963 1.252 3.266
N 0.567 0.011 -2.024
C -0.377 1.065 0.819
H -3.025 -1.846 0.299

Structure: CCO[C@@]1(C(N)=O)CNC[C@@H]2[C@@H](CSC[C@@H]2NN)C1